Geometry and vibrations, calculated (gas phase, Å, at the energy minimum)

**C[S@@](=O)[C@@](O)(C#N)Cc1ccc(C#N)cc1, C11H10N2O2S**

Harmonic vibrations (cm^-1): 28, 45, 57, 85, 112, 132, 135, 178, 200, 220, 251, 284, 297, 331, 345, 385, 410, 422, 449, 478, 496, 548, 556, 595, 622, 638, 656, 708, 723, 760, 815, 845, 859, 870, 952, 969, 977, 992, 994, 1042, 1078, 1120, 1135, 1155, 1202, 1218, 1223, 1238, 1318, 1335, 1343, 1352, 1434, 1448, 1458, 1466, 1485, 1549, 1612, 1662, 2282, 2287, 3051, 3057, 3112, 3162, 3166, 3180, 3192, 3211, 3213, 3542
Zero-point energy: 5.191 eV
Entropy at 298.15 K (vibrations below 60 cm^-1 counted as 60): 524.0 J/(mol K)
Rotational constants (GHz): 0.967, 0.272, 0.253

26
C[S@@](=O)[C@@](O)(C#N)Cc1ccc(C#N)cc1 C11H10N2O2S
H -1.38 1.88 3.61
C -1.32 2.09 2.55
S -1.24 0.49 1.75
C 3.95 -2.32 -0.79
O -2.85 1.53 -0.04
C 0.05 -0.70 -0.94
C 1.08 -0.12 -1.67
C 1.59 -2.37 -0.11
C 2.36 -0.65 -1.63
H 0.88 0.75 -2.28
C 0.32 -1.83 -0.16
C -0.63 2.19 -0.32
H -0.48 -2.29 0.41
H 1.80 -3.25 0.48
H -0.41 2.65 2.32
N 5.02 -2.76 -0.75
H -2.20 2.61 2.21
H -1.61 0.23 -1.95
O -2.55 -0.17 2.00
H 3.16 -0.20 -2.20
H -3.34 0.91 0.55
H -2.07 -0.86 -0.65
C 2.62 -1.78 -0.85
C -1.54 1.08 -0.02
N 0.13 3.03 -0.54
C -1.34 -0.12 -0.95

**CCO[C@@H]1S[C@@H](C(C)C)N[C@@]1(CC)[C@@H](C)CP(C)C, C15H32NOPS**

Harmonic vibrations (cm^-1): 24, 35, 60, 66, 75, 87, 93, 96, 114, 143, 151, 174, 182, 194, 205, 208, 223, 226, 235, 239, 249, 262, 274, 280, 293, 307, 320, 332, 357, 367, 378, 397, 421, 435, 468, 540, 556, 574, 594, 686, 720, 721, 739, 775, 787, 796, 805, 828, 835, 845, 875, 895, 912, 923, 926, 938, 968, 971, 981, 990, 1004, 1025, 1057, 1065, 1082, 1115, 1124, 1140, 1152, 1157, 1165, 1166, 1188, 1192, 1206, 1217, 1251, 1254, 1270, 1284, 1306, 1308, 1318, 1325, 1340, 1349, 1353, 1363, 1383, 1387, 1399, 1406, 1408, 1410, 1420, 1424, 1441, 1454, 1467, 1469, 1476, 1482, 1489, 1493, 1494, 1497, 1501, 1508, 1508, 1511, 1513, 1517, 1523, 1527, 1530, 2986, 2987, 3001, 3012, 3017, 3020, 3021, 3028, 3031, 3036, 3040, 3041, 3049, 3056, 3064, 3095, 3100, 3105, 3105, 3107, 3108, 3112, 3117, 3119, 3125, 3125, 3125, 3129, 3132, 3134, 3142, 3458
Zero-point energy: 12.416 eV
Entropy at 298.15 K (vibrations below 60 cm^-1 counted as 60): 682.1 J/(mol K)
Rotational constants (GHz): 0.376, 0.243, 0.173

51
CCO[C@@H]1S[C@@H](C(C)C)N[C@@]1(CC)[C@@H](C)CP(C)C C15H32NOPS
H -2.15 -3.41 3.59
H 3.21 -0.58 1.06
H 0.92 -0.70 1.12
H -2.49 -1.16 2.43
C -1.26 0.23 -1.19
C -0.51 0.21 -2.52
H 1.80 -0.16 -1.59
H -0.37 -4.39 0.10
H 0.92 4.23 -0.78
C -1.30 0.22 1.34
C -2.44 1.23 1.43
H 3.90 -2.79 0.06
C -1.90 -1.19 1.51
H -2.06 4.80 -1.21
H -1.23 0.19 -3.34
C 1.88 -0.04 -0.51
H 0.11 -0.68 -2.61
H -0.75 5.98 -1.36
H -2.11 2.26 1.26
C -0.42 0.43 0.08
H -0.29 4.38 0.50
H -1.57 -4.76 2.62
H 2.82 -2.48 -1.31
S 1.98 1.77 -0.16
H -0.86 4.63 -2.50
H -2.91 1.18 2.41
N 0.68 -0.52 0.14
H -3.21 1.02 0.68
H 4.31 -0.39 -1.78
C 3.12 -0.77 -0.02
H -1.88 -3.54 -0.27
P -0.78 -2.65 1.73
H -0.63 0.39 2.20
H -1.79 -0.72 -1.08
C -1.01 4.93 -1.46
H 5.26 -0.75 -0.35
C -1.98 -3.75 2.57
H 0.08 2.28 1.17
H 4.51 0.83 -0.53
H 2.15 -2.69 0.31
C 4.37 -0.23 -0.71
C -0.14 4.10 -0.55
C 0.18 1.88 0.16
H -2.94 -3.79 2.05
C -0.85 -3.41 0.06
H -2.62 -1.40 0.71
C 2.99 -2.27 -0.25
H -0.31 -2.79 -0.64
H 0.11 1.09 -2.64
O -0.50 2.74 -0.72
H -2.01 1.02 -1.23